**Conformers of C(=N/[C@H]1N[C@@H]2CNCCC[C@@H]2CS1)/[C@H]1CC[C@H]2CCS[C@H]2C1 (calculated, gas phase, atoms numbered as in the SMILES, hydrogens last, ±0.1 kcal/mol)**

conformer,shape,relative energy (kcal/mol)
1,C1-N2-C3-N4 164°; N2-C1-C14-C15 112°,0.00
2,C1-N2-C3-N4 156°; N2-C1-C14-C15 146°,0.50
3,C1-N2-C3-N4 146°; N2-C1-C14-C15 -41°,0.68